Bond dissociation enthalpies of C=CCOCCN, computed (gas phase, 298.15 K, from a machine-learned potential, ±0.019 eV)

{"bond": "C-O", "radicals_formed": "allyl radical ([CH2]C=C) + NCC[O]", "bond_dissociation_enthalpy_ev": 3.061}
{"bond": "C-C", "radicals_formed": "[CH2]OCC=C + [CH2]N", "bond_dissociation_enthalpy_ev": 3.486}
{"bond": "C-H", "radicals_formed": "C=C[CH]OCCN + hydrogen atom ([H])", "bond_dissociation_enthalpy_ev": 3.488}
{"bond": "C-N", "radicals_formed": "[CH2]COCC=C + amino radical ([NH2])", "bond_dissociation_enthalpy_ev": 3.776}
{"bond": "C-O", "radicals_formed": "C=CC[O] + [CH2]CN", "bond_dissociation_enthalpy_ev": 3.783}
{"bond": "C-H", "radicals_formed": "C=CCOC[CH]N + hydrogen atom ([H])", "bond_dissociation_enthalpy_ev": 3.986}
{"bond": "C-H", "radicals_formed": "C=CCO[CH]CN + hydrogen atom ([H])", "bond_dissociation_enthalpy_ev": 4.146}
{"bond": "C-C", "radicals_formed": "vinyl radical ([CH]=C) + [CH2]OCCN", "bond_dissociation_enthalpy_ev": 4.197}
{"bond": "N-H", "radicals_formed": "C=CCOCC[NH] + hydrogen atom ([H])", "bond_dissociation_enthalpy_ev": 4.360}
{"bond": "C-H", "radicals_formed": "C=[C]COCCN + hydrogen atom ([H])", "bond_dissociation_enthalpy_ev": 4.703}
{"bond": "C-H", "radicals_formed": "[CH]=CCOCCN + hydrogen atom ([H])", "bond_dissociation_enthalpy_ev": 4.830}